## Electron affinities of radicals (computed, gas phase, 298.15 K, ±0.02 eV)

{"radical": "C#CC1(F)CC[N]C1", "anion": "C#CC1(F)CC[N-]C1", "electron_affinity_ev": 1.058}
{"radical": "C[C]1NC(=O)NC1=O", "anion": "C[c-]1[nH]c(=O)[nH]c1=O", "electron_affinity_ev": 1.553}
{"radical": "CC(C)[C](CCN)C(=O)O", "anion": "CC(C)[C-](CCN)C(=O)O", "electron_affinity_ev": 1.726}
{"radical": "CC(C)C1=CC(Cc2ccccc2)=N[N]1", "anion": "CC(C)c1cc(Cc2ccccc2)n[n-]1", "electron_affinity_ev": 2.848}
{"radical": "CC1[N]C(=O)NC1=O", "anion": "CC1[N-]C(=O)NC1=O", "electron_affinity_ev": 3.208}
{"radical": "[C]#CC1(F)CCNC1", "anion": "[C-]#CC1(F)CCNC1", "electron_affinity_ev": 3.378}
{"radical": "CC(C)C(CCN)C([O])=O", "anion": "CC(C)C(CCN)C(=O)[O-]", "electron_affinity_ev": 3.574}
{"radical": "CC1NC(=O)[N]C1=O", "anion": "CC1NC(=O)[N-]C1=O", "electron_affinity_ev": 3.969}
{"radical": "CC=CCOS([O])(=O)=O", "anion": "CC=CCOS(=O)(=O)[O-]", "electron_affinity_ev": 4.766}